Geometry, calculated (gas phase, Å, at the energy minimum)

25
C8H15NS
H 0.061 1.464 2.213
H 1.063 -0.670 1.006
S 2.513 1.164 0.424
H 1.132 -0.202 -1.849
N 1.323 -0.763 -1.031
H -0.682 2.728 1.232
H 0.596 -2.321 -2.151
H -1.511 -0.261 1.309
C -0.737 -2.171 -0.464
H 1.905 2.983 1.889
H -1.527 -0.600 -1.727
C -1.658 -0.976 -0.707
C -1.452 0.157 0.298
H -0.641 -2.318 0.615
C 1.471 2.547 0.992
C -0.141 0.915 0.152
H -1.196 -3.083 -0.850
C 0.087 1.955 1.237
H 1.304 -2.808 -0.629
H -0.137 1.426 -0.820
H -2.272 0.875 0.212
H 1.436 3.310 0.216
C 1.101 0.017 0.159
H -2.694 -1.309 -0.634
C 0.657 -2.060 -1.094
SMILES: C1CC[C@H]2CCS[C@@H]2NC1

49
C16H29BrO2S
C -1.867 -0.865 -1.705
H 1.518 3.025 2.445
H -1.443 2.201 2.510
H -1.509 -2.288 -4.497
C -1.088 -2.914 -3.709
H 2.664 -2.044 -2.563
C -1.925 -1.826 -0.517
H 0.550 -1.146 2.600
C -0.533 3.231 4.229
C -0.560 2.756 2.804
H 3.268 -1.370 -1.012
H 0.018 4.892 2.859
O 1.880 0.441 -3.686
C 0.732 2.319 2.164
C 0.725 -0.656 -0.089
H -1.471 -2.002 1.571
H 0.431 3.268 4.717
H -0.745 0.731 0.590
C -0.393 -0.259 0.888
H -1.906 -3.246 -3.072
C 0.127 -0.173 2.326
C -1.592 -1.210 0.833
S 2.098 0.251 -2.280
H 2.109 0.676 2.080
H 0.178 0.951 -1.377
O 2.715 1.293 -1.505
H 1.387 0.921 3.652
C -0.779 4.208 3.109
H -1.229 -2.654 -0.677
H -2.913 -2.277 -0.445
C -0.500 -0.795 -2.404
H -0.623 -0.153 -3.279
Br -3.176 -0.236 1.490
H 0.822 -1.974 -3.591
H 0.847 -1.742 -0.118
H 4.053 -0.924 -2.547
H 0.652 2.383 1.075
H -0.658 -3.797 -4.180
H -2.165 0.136 -1.384
C 0.514 -0.086 -1.496
H -2.604 -1.170 -2.445
C 1.168 0.916 2.581
C 3.112 -1.187 -2.070
C -0.024 -2.155 -2.927
H 1.656 -0.243 0.298
H -1.360 2.979 4.874
H -0.726 -0.010 2.987
H 0.342 -2.782 -2.109
H -1.775 4.610 3.001
SMILES: CC[C@H]1CC[C@H](Br)[C@@H](CCCC2CC2)C[C@H]1S(C)(=O)=O